## Enthalpies of homolysis (calculated, isolated molecules, 298.15 K, machine-learned potential, ±2 kJ/mol)

### NCCCCCS

bond	radicals formed	enthalpy of homolysis (kJ/mol)
C-N	[NH2] + [CH2]CCCCS	357
C-C	[CH2]N + [CH2]CCCS	341
C-C	[CH2]CN + [CH2]CCS	372
C-C	[CH2]CCN + [CH2]CS	368
C-C	[CH2]CCCN + [CH2]S	348
C-S	[CH2]CCCCN + [SH]	312
N-H	[NH]CCCCCS + [H]	416
C-H	N[CH]CCCCS + [H]	385
C-H	NC[CH]CCCS + [H]	415
C-H	NCC[CH]CCS + [H]	414
C-H	NCCC[CH]CS + [H]	409
C-H	NCCCC[CH]S + [H]	393
S-H	NCCCCC[S] + [H]	363

### COC(=O)CCC(C)C(C)C

bond	radicals formed	enthalpy of homolysis (kJ/mol)
C-O	[CH3] + CC(C)C(C)CCC([O])=O	365
C-O	C[O] + CC(C)C(C)CC[C]=O	420
C-C	CO[C]=O + [CH2]CC(C)C(C)C	393
C-C	[CH2]C(=O)OC + [CH2]C(C)C(C)C	357
C-C	[CH2]CC(=O)OC + C[CH]C(C)C	362
C-C	COC(=O)CC[CH]C(C)C + [CH3]	364
C-C	C[CH]CCC(=O)OC + C[CH]C	354
C-C	C[CH]C(C)CCC(=O)OC + [CH3]	364
C-H	[CH2]OC(=O)CCC(C)C(C)C + [H]	416
C-H	COC(=O)[CH]CC(C)C(C)C + [H]	388
C-H	COC(=O)C[CH]C(C)C(C)C + [H]	415
C-H	COC(=O)CC[C](C)C(C)C + [H]	405
C-H	[CH2]C(CCC(=O)OC)C(C)C + [H]	423
C-H	COC(=O)CCC(C)[C](C)C + [H]	399
C-H	[CH2]C(C)C(C)CCC(=O)OC + [H]	422